Geometry and vibrations (calculated, isolated molecules, Å, at the energy minimum)

**O=C(O)[C@H]1N[C@@H]1C1CCC1, C7H11NO2**

21
O=C(O)[C@H]1N[C@@H]1C1CCC1 C7H11NO2
H -1.8370 0.0639 -0.3776
C 1.7412 -2.1817 -0.4635
C -0.4576 1.4939 0.5268
C 0.1987 -2.2148 -0.4153
N -0.6629 0.3491 1.4193
C 0.2073 -0.6946 -0.7033
H -0.3270 -2.8636 -1.1123
H 1.6991 -0.4390 0.8571
O -2.6518 2.3393 0.9009
H -1.5827 0.4575 1.8379
H 0.5571 1.8504 0.4323
H 2.1100 -2.3990 -1.4647
H 2.3693 -0.0173 -0.7403
H 0.1643 -0.5126 -1.7787
H -1.8697 4.2719 -0.0195
O -1.1090 3.6773 -0.0304
C 1.6701 -0.6596 -0.2090
H -0.1572 -2.3996 0.5977
C -0.8183 0.1521 -0.0157
C -1.5273 2.5160 0.5021
H 2.2833 -2.7896 0.2563

Vibrational wavenumbers, cm⁻¹: 61, 78, 97, 158, 169, 230, 303, 388, 467, 564, 592, 643, 655, 746, 789, 800, 854, 883, 911, 929, 942, 965, 991, 1042, 1053, 1091, 1117, 1150, 1162, 1193, 1205, 1232, 1260, 1264, 1266, 1278, 1287, 1300, 1314, 1385, 1417, 1482, 1488, 1491, 1518, 1802, 3057, 3064, 3066, 3070, 3118, 3126, 3138, 3139, 3198, 3489, 3772
Zero-point energy: 111.9 kcal/mol
Entropy at 298.15 K (vibrations below 60 cm^-1 counted as 60): 403.9 J/(mol K)
Rotational constants (GHz): 3.803, 0.654, 0.612

**O=C(O)[C@H]1N[C@@H]1CCl, C4H6ClNO2**

14
O=C(O)[C@H]1N[C@@H]1CCl C4H6ClNO2
H 1.1858 -0.2123 -0.9400
O 1.6404 -0.7436 1.6768
H 0.2106 -2.2231 2.6742
H 1.2869 1.3790 0.7031
Cl -1.2014 -0.8690 -2.6165
C 0.4461 -0.7814 1.5177
H -0.0877 1.1963 -2.6535
O -0.3574 -1.6639 2.1288
N 0.3619 1.3975 0.2815
H -1.4772 1.2162 -1.5520
C -0.6137 0.6459 -1.8791
C 0.2844 0.3466 -0.7224
C -0.3039 0.1357 0.6255
H -1.3748 0.1760 0.7560

Vibrational wavenumbers, cm⁻¹: 56, 86, 119, 205, 269, 366, 418, 454, 609, 655, 756, 778, 830, 880, 924, 977, 1033, 1059, 1125, 1165, 1166, 1200, 1280, 1285, 1301, 1315, 1422, 1487, 1502, 1806, 3098, 3157, 3172, 3201, 3488, 3770
Zero-point energy: 66.4 kcal/mol
Entropy at 298.15 K (vibrations below 60 cm^-1 counted as 60): 377.0 J/(mol K)
Rotational constants (GHz): 3.103, 0.919, 0.788

**O=C(O)[C@H]1N[C@H]1S, C3H5NO2S**

12
O=C(O)[C@H]1N[C@H]1S C3H5NO2S
H 1.1406 1.6448 -2.1683
H -0.9732 0.5737 1.4225
C -0.2349 -1.1799 0.7401
S -1.6485 -1.6272 -0.2452
H 1.7547 -0.1730 0.6709
C 0.3837 0.8725 -0.6504
C 0.7027 -0.0469 0.4632
O -0.6850 1.4094 -0.8202
H 0.2182 -2.0761 1.1427
H -1.8981 -0.4002 -0.7208
O 1.4312 1.0458 -1.4688
N -0.1913 -0.0429 1.6343

Vibrational wavenumbers, cm⁻¹: 76, 171, 232, 305, 353, 387, 454, 612, 640, 668, 778, 824, 869, 940, 964, 1063, 1124, 1168, 1180, 1215, 1296, 1333, 1371, 1463, 1792, 2693, 3165, 3196, 3472, 3769
Zero-point energy: 53.7 kcal/mol
Entropy at 298.15 K (vibrations below 60 cm^-1 counted as 60): 348.3 J/(mol K)
Rotational constants (GHz): 3.675, 1.617, 1.391

**O=C(O)[C@H]1N[C@@H]1S, C3H5NO2S**

12
O=C(O)[C@H]1N[C@@H]1S C3H5NO2S
H -0.1273 -0.9400 2.9711
H -1.9492 1.8108 -1.5542
C 0.2382 -0.6919 1.1602
C 0.4754 0.3685 0.1524
C -0.2963 0.2244 -1.1185
O 0.2141 -1.8714 0.9102
H 0.7167 1.3561 0.5122
H 1.2647 -1.0521 -1.0562
H -0.9655 -0.6230 -1.1837
N 1.1254 -0.0458 -1.0916
S -0.7326 1.6527 -2.0894
O 0.0363 -0.1884 2.3874

Vibrational wavenumbers, cm⁻¹: 80, 144, 197, 217, 295, 364, 456, 598, 651, 713, 806, 854, 872, 954, 988, 1049, 1102, 1152, 1186, 1216, 1290, 1305, 1372, 1455, 1802, 2702, 3166, 3214, 3490, 3772
Zero-point energy: 53.6 kcal/mol
Entropy at 298.15 K (vibrations below 60 cm^-1 counted as 60): 355.0 J/(mol K)
Rotational constants (GHz): 5.474, 1.155, 1.059

**O=C(O)[C@H]1N[C@@H]1c1ccc([N+](=O)[O-])cc1, C9H8N2O4**

23
O=C(O)[C@H]1N[C@@H]1c1ccc([N+](=O)[O-])cc1 C9H8N2O4
C 0.8437 1.4370 1.7712
H 2.0202 0.4887 0.2448
C 0.8103 -1.6974 -1.4431
O 0.3464 2.7891 4.0627
O -1.7941 2.7758 3.7306
O 0.1144 -3.8943 -1.8804
H -2.5397 1.7221 1.7262
C 0.3281 -2.6913 -2.4328
H -0.6845 -0.2864 -2.1914
N 1.4679 -0.5092 -1.9758
H -0.2064 -4.4706 -2.5859
C -1.3554 0.7453 0.2056
C 0.1132 -0.3698 -1.4632
H 1.4301 -0.5645 -2.9903
O 0.1421 -2.4465 -3.5982
N -0.6467 2.5004 3.4116
H -2.2065 0.4793 -0.4067
C -1.5550 1.4376 1.3917
C 1.0265 0.7458 0.5827
C -0.4469 1.7686 2.1549
C -0.0698 0.3927 -0.2039
H 1.1862 -2.0766 -0.5046
H 1.6758 1.7241 2.3943

Vibrational wavenumbers, cm⁻¹: 31, 46, 57, 72, 103, 160, 188, 236, 284, 331, 374, 419, 443, 489, 522, 534, 599, 637, 651, 665, 704, 755, 768, 826, 851, 864, 869, 879, 909, 962, 987, 1005, 1034, 1052, 1095, 1120, 1133, 1154, 1178, 1191, 1210, 1238, 1294, 1314, 1328, 1346, 1386, 1414, 1443, 1486, 1539, 1586, 1653, 1656, 1805, 3157, 3187, 3199, 3206, 3235, 3236, 3489, 3769
Zero-point energy: 106.3 kcal/mol
Entropy at 298.15 K (vibrations below 60 cm^-1 counted as 60): 475.2 J/(mol K)
Rotational constants (GHz): 2.003, 0.231, 0.224

**O=C(O)C[C@H]1N[C@@H]1C1CCC1, C8H13NO2**

24
O=C(O)C[C@H]1N[C@@H]1C1CCC1 C8H13NO2
O -4.5063 0.3397 1.8438
N -0.9402 -1.2733 0.2076
H -0.5036 0.1798 -1.3059
O -3.5964 -1.4570 0.9091
H -0.3405 -1.8264 0.8101
H 1.7866 -0.7955 -2.0756
C -2.5055 0.6635 0.5532
C -0.1798 -0.1230 -0.3156
H -2.6973 0.6930 -0.5217
H 2.2129 1.9587 0.3954
H 1.5333 1.7793 -1.2337
C 1.2931 -0.0589 -0.0841
H 3.9429 0.2254 -0.1488
C 2.0327 1.2582 -0.4163
H 3.7322 0.7526 -1.8271
C 2.2347 -0.7755 -1.0818
H 2.5857 -1.7734 -0.8300
H -2.7674 -1.6529 0.4305
H -2.5670 1.6780 0.9374
H 1.5195 -0.3683 0.9401
C -3.6299 -0.1438 1.1821
C -1.1378 0.0750 0.7911
H -0.7160 0.2355 1.7759
C 3.2138 0.4096 -0.9358

Vibrational wavenumbers, cm⁻¹: 48, 60, 88, 124, 133, 185, 253, 317, 363, 422, 434, 523, 597, 641, 717, 775, 787, 808, 832, 890, 912, 922, 939, 954, 961, 980, 1012, 1025, 1071, 1112, 1125, 1139, 1173, 1208, 1228, 1248, 1256, 1259, 1261, 1270, 1286, 1290, 1301, 1316, 1338, 1405, 1445, 1471, 1483, 1492, 1494, 1520, 1837, 3034, 3053, 3058, 3061, 3073, 3120, 3123, 3133, 3135, 3139, 3154, 3506, 3510
Zero-point energy: 129.8 kcal/mol
Entropy at 298.15 K (vibrations below 60 cm^-1 counted as 60): 429.4 J/(mol K)
Rotational constants (GHz): 3.874, 0.435, 0.405